Reaction energies (computed, isolated molecules, 298.15 K, machine-learned potential, ±0.7 kcal/mol)

{"reaction": "O=C1CC(S(=O)(=O)CCl)C(=O)N1 + Cl (hydrogen chloride) = CS(=O)(=O)C1CC(=O)NC1=O + ClCl (chlorine)", "type": "reverse of the chlorination of a saturated carbon", "heat_of_reaction_kcal_per_mol": 22.5, "delta_g_kcal_per_mol": 21.7}